## Reaction energies (calculated, isolated molecules, 298.15 K, ±0.5 to 1.3 kcal/mol)

| reaction | ΔH (kcal/mol) | Gibbs energy of reaction (kcal/mol) |
| --- | --- | --- |
| NCC1CCOC1 + ClCl → NCC1COC(Cl)C1 + Cl | -35.8 | -35.7 |
| NCC1CCOC1 + C → CC1CCOC1 + CN | 4.7 | 1.9 |
| NCC1CCOC1 + ClCl → NC(Cl)C1CCOC1 + Cl | -36.2 | -36.3 |
| CC(OC(O)C=Cc1c(C(C)(C)C)nnc(N)c1F)c1nnco1 + Cl → CC(OC(O)CC(Cl)c1c(C(C)(C)C)nnc(N)c1F)c1nnco1 | -7.2 | 4.0 |
| CC(OC(O)C=Cc1c(C(C)(C)C)nnc(N)c1F)c1nnco1 + BrBr → CC(OC(O)C(Br)C(Br)c1c(C(C)(C)C)nnc(N)c1F)c1nnco1 | -21.7 | -9.1 |
| CC(OC(O)C=Cc1c(C(C)(C)C)nnc(N)c1F)c1nnco1 + Br → CC(OC(O)CC(Br)c1c(C(C)(C)C)nnc(N)c1F)c1nnco1 | -10.3 | 0.8 |
| CC(OC(O)C=Cc1c(C(C)(C)C)nnc(N)c1F)c1nnco1 + O → CC(OC(O)CC(O)c1c(C(C)(C)C)nnc(N)c1F)c1nnco1 | -6.2 | 5.4 |
| CC(OC(O)C=Cc1c(C(C)(C)C)nnc(N)c1F)c1nnco1 + C → CC(C)C + Cc1nnc(N)c(F)c1C=CC(O)OC(C)c1nnco1 | 2.9 | -0.7 |
| CC(OC(O)C=Cc1c(C(C)(C)C)nnc(N)c1F)c1nnco1 + ClCl → CC(C)(C)c1nnc(N)c(F)c1C=CC(O)OC(C)(Cl)c1nnco1 + Cl | -29.0 | -28.4 |
| CC(OC(O)C=Cc1c(C(C)(C)C)nnc(N)c1F)c1nnco1 + [H][H] → CC(OC(O)CCc1c(C(C)(C)C)nnc(N)c1F)c1nnco1 | -26.9 | -18.7 |
| CC(OC(O)C=Cc1c(C(C)(C)C)nnc(N)c1F)c1nnco1 + O[N+](=O)[O-] → CC(OC(O)C=Cc1c(C(C)(C)C)nnc(N)c1F)c1nnc([N+](=O)[O-])o1 + O | -13.5 | -11.9 |
| CSc1oc(Br)cc1C + ClCl → CSc1oc(Br)cc1CCl + Cl | -26.8 | -26.2 |
| CSc1oc(Br)cc1C + ClCl → Cc1cc(Br)oc1SCCl + Cl | -27.2 | -26.2 |
| CSc1oc(Br)cc1C + OO → Cc1cc(Br)oc1S(C)=O + O | -46.4 | -44.8 |
| CSc1oc(Br)cc1C + Cl → CSc1oc(Cl)cc1C + Br | 0.8 | 0.7 |
| CSc1oc(Br)cc1C + O[N+](=O)[O-] → CSc1oc(Br)c([N+](=O)[O-])c1C + O | -24.8 | -23.0 |
| CSc1oc(Br)cc1C + ClCl → CSc1oc(Br)c(Cl)c1C + Cl | -26.7 | -26.2 |
| CC(C)(C)C(N)C(=O)NCBr + ClCl → CC(C)(CCl)C(N)C(=O)NCBr + Cl | -28.0 | -27.1 |
| CC(C)(C)C(N)C(=O)NCBr + N → CC(C)(C)C(N)C(=O)NCN + Br | 2.5 | 2.9 |
| CC(C)(C)C(N)C(=O)NCBr + C → CC + CC(C)C(N)C(=O)NCBr | 3.7 | 1.9 |
| CC(C)(C)C(N)C(=O)NCBr + C → CC(N)C(C)(C)C + O=CNCBr | 12.6 | 9.4 |
| CC(C)(C)C(N)C(=O)NCBr + ClCl → CC(C)(C)C(N)(Cl)C(=O)NCBr + Cl | -28.8 | -27.9 |
| CC(C)(C)C(N)C(=O)NCBr + O → CC(C)(C)C(N)C(=O)O + NCBr | 4.2 | 2.2 |
| CC(C)(C)C(N)C(=O)NCBr + Cl → CC(C)(C)C(N)C(=O)NCCl + Br | 2.3 | 2.1 |
| CS(=O)(=O)c1cccnc1C(N)=O + ClCl → CS(=O)(=O)c1ccc(Cl)nc1C(N)=O + Cl | -29.8 | -29.4 |
| CS(=O)(=O)c1cccnc1C(N)=O + O[N+](=O)[O-] → CS(=O)(=O)c1ccc([N+](=O)[O-])nc1C(N)=O + O | -26.5 | -25.1 |
| CS(=O)(=O)c1cccnc1C(N)=O + ClCl → CS(=O)(=O)c1cc(Cl)cnc1C(N)=O + Cl | -27.4 | -26.9 |
| CS(=O)(=O)c1cccnc1C(N)=O + O[N+](=O)[O-] → CS(=O)(=O)c1c([N+](=O)[O-])ccnc1C(N)=O + O | -19.0 | -17.4 |
| CS(=O)(=O)c1cccnc1C(N)=O + O → CS(=O)(=O)c1cccnc1C(=O)O + N | 4.5 | 4.8 |
| CS(=O)(=O)c1cccnc1C(N)=O + ClCl → NC(=O)c1ncccc1S(=O)(=O)CCl + Cl | -23.8 | -23.1 |
| CS(=O)(=O)c1cccnc1C(N)=O + C → Cc1ncccc1S(C)(=O)=O + NC=O | 6.6 | 3.4 |
| CN(C)CN(Cc1ccnnc1)C1CCCN1 + ClCl → CN(C)CN(Cc1cnnc(Cl)c1)C1CCCN1 + Cl | -29.7 | -28.8 |
| CN(C)CN(Cc1ccnnc1)C1CCCN1 + ClCl → CN(C)CN(Cc1ccnnc1Cl)C1CCCN1 + Cl | -29.0 | -27.7 |
| CN(C)CN(Cc1ccnnc1)C1CCCN1 + ClCl → CN(CCl)CN(Cc1ccnnc1)C1CCCN1 + Cl | -34.2 | -33.2 |
| CN(C)CN(Cc1ccnnc1)C1CCCN1 + ClCl → CN(C)C(Cl)N(Cc1ccnnc1)C1CCCN1 + Cl | -33.2 | -32.2 |
| CN(C)CN(Cc1ccnnc1)C1CCCN1 + C → CN(C)CN(C)C1CCCN1 + Cc1ccnnc1 | 4.7 | 1.5 |
| CN(C)CN(Cc1ccnnc1)C1CCCN1 + O[N+](=O)[O-] → CN(C)CN(Cc1cnncc1[N+](=O)[O-])C1CCCN1 + O | -25.7 | -23.3 |
| CN(C)CN(Cc1ccnnc1)C1CCCN1 + O[N+](=O)[O-] → CN(C)CN(Cc1ccnnc1[N+](=O)[O-])C1CCCN1 + O | -27.0 | -25.0 |
| C1CC(C2CC2)CO1 + ClCl → ClC1(C2CCOC2)CC1 + Cl | -29.7 | -28.1 |
| C1CC(C2CC2)CO1 + ClCl → ClC1OCCC1C1CC1 + Cl | -36.0 | -35.2 |
| C1CC(C2CC2)CO1 + [H][H] → CCCC1CCOC1 | -36.0 | -28.3 |
| C1CC(C2CC2)CO1 + [H][H] → CC(C)C1CCOC1 | -37.7 | -29.5 |
| COC(=O)CC=NCC(C)=O + CN → CN=C(C)CN=CCC(=O)OC + O | -0.8 | 0.2 |
| COC(=O)CC=NCC(C)=O + C → CC=NCC(C)=O + COC(C)=O | 0.7 | -2.2 |
| COC(=O)CC=NCC(C)=O + CO → COC(=O)CC=NCC(C)(O)OC | -9.7 | 4.5 |
| COC(=O)CC=NCC(C)=O + [H][H] → COC(=O)CCNCC(C)=O | -23.7 | -13.8 |
| COC(=O)CC=NCC(C)=O + ClCl → CC(=O)CN=CCC(=O)OCCl + Cl | -25.8 | -24.1 |
| COC(=O)CC=NCC(C)=O + [H][H] → COC(=O)CC=NCC(C)O | -17.1 | -7.6 |
| COC(=O)CC=NCC(C)=O + NO → COC(=O)CC=NCC(C)=NO + O | -10.9 | -8.6 |
| COC(=O)CC=NCC(C)=O + O → CC(=O)CN=CCC(=O)O + CO | 4.8 | 4.2 |
| CCOCCc1ccccc1OC(F)(F)F + ClCl → CCOCC(Cl)c1ccccc1OC(F)(F)F + Cl | -28.0 | -26.7 |
| CCOCCc1ccccc1OC(F)(F)F + ClCl → CCOCCc1c(Cl)cccc1OC(F)(F)F + Cl | -28.6 | -28.0 |
| CCOCCc1ccccc1OC(F)(F)F + O[N+](=O)[O-] → CCOCCc1cc([N+](=O)[O-])ccc1OC(F)(F)F + O | -30.3 | -28.6 |
| CCOCCc1ccccc1OC(F)(F)F + C → CC + COCCc1ccccc1OC(F)(F)F | 5.9 | 4.9 |
| CCOCCc1ccccc1OC(F)(F)F + ClCl → CCOCCc1cc(Cl)ccc1OC(F)(F)F + Cl | -29.6 | -29.1 |
| CCOCCc1ccccc1OC(F)(F)F + C → CCOC + CCc1ccccc1OC(F)(F)F | 5.3 | 2.7 |
| CCOCCc1ccccc1OC(F)(F)F + ClCl → CCOC(Cl)Cc1ccccc1OC(F)(F)F + Cl | -34.7 | -33.7 |
| CCOCCc1ccccc1OC(F)(F)F + O[N+](=O)[O-] → CCOCCc1c(OC(F)(F)F)cccc1[N+](=O)[O-] + O | -26.7 | -24.8 |
| CSCC(=O)Nc1cccc(CN)c1 + ClCl → CSC(Cl)C(=O)Nc1cccc(CN)c1 + Cl | -24.7 | -23.8 |
| CSCC(=O)Nc1cccc(CN)c1 + O → CSCC(=O)O + NCc1cccc(N)c1 | 5.4 | 3.2 |
| CSCC(=O)Nc1cccc(CN)c1 + OO → CS(=O)CC(=O)Nc1cccc(CN)c1 + O | -53.9 | -51.9 |
| CSCC(=O)Nc1cccc(CN)c1 + O[N+](=O)[O-] → CSCC(=O)Nc1cccc(CN)c1[N+](=O)[O-] + O | -26.9 | -24.5 |
| CSCC(=O)Nc1cccc(CN)c1 + ClCl → CSCC(=O)Nc1cccc(CN)c1Cl + Cl | -30.3 | -29.1 |
| CSCC(=O)Nc1cccc(CN)c1 + C → CCSC + NCc1cccc(NC=O)c1 | 10.3 | 7.6 |
| CSCC(=O)Nc1cccc(CN)c1 + ClCl → CSCC(=O)Nc1ccc(Cl)c(CN)c1 + Cl | -29.8 | -28.8 |
| CSCC(=O)Nc1cccc(CN)c1 + O[N+](=O)[O-] → CSCC(=O)Nc1cc(CN)ccc1[N+](=O)[O-] + O | -28.8 | -27.0 |
| NCN1CCC(CO)(Cc2ccccc2)C(Cl)C1 + O → NCN1CCC(CO)(Cc2ccccc2)C(O)C1 + Cl | 3.1 | 4.2 |
| NCN1CCC(CO)(Cc2ccccc2)C(Cl)C1 + ClCl → NCN1CC(Cl)C(CO)(Cc2ccccc2)CC1Cl + Cl | -36.5 | -35.8 |
| NCN1CCC(CO)(Cc2ccccc2)C(Cl)C1 + ClCl → NCN1CCC(Cc2ccccc2)(C(O)Cl)C(Cl)C1 + Cl | -31.3 | -30.1 |
| NCN1CCC(CO)(Cc2ccccc2)C(Cl)C1 + O[N+](=O)[O-] → NCN1CCC(CO)(Cc2cccc([N+](=O)[O-])c2)C(Cl)C1 + O | -32.3 | -30.2 |
| NCN1CCC(CO)(Cc2ccccc2)C(Cl)C1 + C → CC1(CO)CCN(CN)CC1Cl + Cc1ccccc1 | 2.7 | -1.0 |
| NCN1CCC(CO)(Cc2ccccc2)C(Cl)C1 + ClCl → NCN1CCC(CO)(Cc2ccccc2Cl)C(Cl)C1 + Cl | -29.8 | -28.7 |
| NCN1CCC(CO)(Cc2ccccc2)C(Cl)C1 + O[N+](=O)[O-] → NCN1CCC(CO)(Cc2ccc([N+](=O)[O-])cc2)C(Cl)C1 + O | -30.6 | -28.8 |
| NCN1CCC(CO)(Cc2ccccc2)C(Cl)C1 + C → CC1(Cc2ccccc2)CCN(CN)CC1Cl + CO | 5.4 | 2.9 |
| CC(=O)Nc1ccccc1NC(C)=O + O → CC(=O)Nc1ccccc1N + CC(=O)O | 1.7 | 0.5 |
| CC(=O)Nc1ccccc1NC(C)=O + ClCl → CC(=O)Nc1ccccc1NC(=O)CCl + Cl | -24.5 | -23.3 |
| CC(=O)Nc1ccccc1NC(C)=O + ClCl → CC(=O)Nc1cccc(Cl)c1NC(C)=O + Cl | -29.6 | -28.9 |
| CC(=O)Nc1ccccc1NC(C)=O + C → CC + CC(=O)Nc1ccccc1NC=O | 9.0 | 8.8 |
| CC(=O)Nc1ccccc1NC(C)=O + O[N+](=O)[O-] → CC(=O)Nc1ccc([N+](=O)[O-])cc1NC(C)=O + O | -30.6 | -29.2 |
| CC(=O)Nc1ccccc1NC(C)=O + ClCl → CC(=O)Nc1ccc(Cl)cc1NC(C)=O + Cl | -28.8 | -28.4 |
| CC(=O)Nc1ccccc1NC(C)=O + O[N+](=O)[O-] → CC(=O)Nc1cccc([N+](=O)[O-])c1NC(C)=O + O | -29.2 | -27.4 |